**Computed conformers of C[C@@H](CS(N)(=O)=O)[C@@H]1C[C@H]([C@H](O)c2nn[nH]n2)c2sncc21 (gas phase, atoms numbered as in the SMILES, hydrogens last, machine-learned potential, ±0.4 kJ/mol)**

conformer  shape                                                                                                                                                                                             ΔE (kJ/mol)
1          C1-C2-C3-S4 -87°; C2-C3-S4-N5 -61°; C3-S4-N5-H29 -103°; C1-C2-C8-C9 -66°; C9-C10-C11-O12 70°; hydrogen bond O12-H···N14 2.11 Å; hydrogen bond N16-H···O7 2.29 Å                                   0.0
2          C1-C2-C3-S4 -90°; C2-C3-S4-N5 72°; C3-S4-N5-H29 -127°; C1-C2-C8-C9 -65°; C9-C10-C11-O12 68°; hydrogen bond O12-H···N14 2.12 Å                                                                     3.1
3          C1-C2-C3-S4 -137°; C2-C3-S4-N5 -64°; C3-S4-N5-H29 -51°; C1-C2-C8-C9 -73°; C9-C10-C11-O12 69°; hydrogen bond N5-H···N17 2.17 Å; hydrogen bond O12-H···N14 2.12 Å; hydrogen bond N16-H···O6 2.03 Å  3.4
4          C1-C2-C3-S4 -88°; C2-C3-S4-N5 -177°; C3-S4-N5-H29 -121°; C1-C2-C8-C9 -65°; C9-C10-C11-O12 -54°; hydrogen bond O12-H···N14 2.18 Å                                                                  11.8
5          C1-C2-C3-S4 -86°; C2-C3-S4-N5 -66°; C3-S4-N5-H29 -111°; C1-C2-C8-C9 65°; C9-C10-C11-O12 -175°                                                                                                     20.5